Enthalpies of isomers (calculated, gas phase, 298.15 K):

C5H8O3S (±0.8 kJ/mol)

| isomer | relative enthalpy (kJ/mol) |
| --- | --- |
| COCC(=O)/C=C(/O)S | 27.6 |
| COCC(=O)/C=C(\O)S | 0.0 |

C7H10ClF3O (±0.9 kJ/mol)

| isomer | relative enthalpy (kJ/mol) |
| --- | --- |
| C[C@]1(C(F)(F)F)C[C@H](CO)[C@@H]1Cl | 5.2 |
| C[C@]1(C(F)(F)F)C[C@@H](CO)[C@H]1Cl | 16.7 |
| C[C@]1(C(F)(F)F)C[C@@H](CO)[C@@H]1Cl | 0.0 |
| C[C@]1(C(F)(F)F)C[C@H](CO)[C@H]1Cl | 7.2 |

C15H18N4O2 (±4 kJ/mol)

| isomer | relative enthalpy (kJ/mol) |
| --- | --- |
| CC[C@](C)(Cc1ccc2nocc2c1)c1conc1NN | 438.8 |
| CCOc1cc2c(c(C(=O)Nc3nc[nH]n3)c1)CCCC2 | 61.2 |
| CC(=O)N[C@H]1CCC[C@H](Oc2cnc3ccncc3n2)C1 | 10.3 |
| ONc1ccc(C[C@H]2CCCc3c2ncc2c3NCO2)[nH]1 | 248.5 |
| COc1nn[nH]c1CC(=O)[C@H]1CCCc2cnccc2C1 | 194.2 |
| O[C@H](c1cnc2cnncc2n1)[C@H]1CCC[C@H]2CCO[C@H]21 | 191.3 |
| CC(C)c1ccc(NO)nc1NC(=O)Nc1ccccc1 | 94.4 |
| O=[N+]([O-])c1nn[nH]c1C[C@H]1CCCCc2ccccc2C1 | 409.4 |
| O=C(Cc1ccc(CO[C@H]2CCNC2)[nH]1)c1ccncn1 | 173.5 |
| CC(=O)N[C@](O)(c1nnc[nH]1)[C@H]1CCCc2ccccc21 | 0.0 |
| COc1nccn1C(=O)N[C@H]1CNCCc2ccccc21 | 70.9 |
| O=C(N[C@H]1CCOCCCN1)c1cc2ccccc2nn1 | 164.4 |

C8H12NOP (±2 kJ/mol)

| isomer | relative enthalpy (kJ/mol) |
| --- | --- |
| CP(C)(=O)c1cccc(N)c1 | 0.0 |
| CP(C)c1cc(C2CC2)on1 | 370.6 |
| CC(=O)c1ccc(P(C)C)[nH]1 | 141.3 |
| COCC[P@H]c1ccncc1 | 260.4 |
| CP(C)c1ccccc1NO | 303.5 |
| CP(C)c1cccc(N)c1O | 129.2 |
| COc1ncccc1P(C)C | 181.9 |
| Cc1c[nH]cc1[P@](C)CC=O | 195.1 |
| CC#C[C@H]1C(=O)N[C@@H]1P(C)C | 346.2 |
| CP(C)c1ccc([C@H]2CO2)[nH]1 | 285.8 |
| CP(C)c1ncccc1CO | 187.4 |
| NC[P@H]COc1ccccc1 | 253.0 |